# Calculated electron affinities of radicals (isolated molecules, 298.15 K, machine-learned potential, ±0.5 kcal/mol)

radical                                          anion                                             electron affinity (kcal/mol)
C#C[C](N)C(=O)NCC=O                              C#C[C-](N)C(=O)NCC=O                              33.6
C[N]c1ccc(C)c(COCCCc2ccnnc2)c1                   C[N-]c1ccc(C)c(COCCCc2ccnnc2)c1                   43.7
C#CC(N)C(=O)N[CH]C=O                             C#CC(N)C(=O)N[CH-]C=O                             43.8
[CH2]C(=O)OCNc1ccccc1                            [CH2-]C(=O)OCNc1ccccc1                            47.6
CC(=O)OC[N]c1ccccc1                              CC(=O)OC[N-]c1ccccc1                              48.6
CC(C)(C)c1ccc2cccc(C[O])c2c1                     CC(C)(C)c1ccc2cccc(C[O-])c2c1                     51.7
COC1(Cl)CC1[N]c1cccc(NC(c2nnns2)[N+](=O)[O-])c1  COC1(Cl)CC1[N-]c1cccc(NC(c2nnns2)[N+](=O)[O-])c1  56.6
C#CC(N)C(=O)[N]CC=O                              C#CC(N)C(=O)[N-]CC=O                              80.2
[C]#CC(N)C(=O)NCC=O                              [C-]#CC(N)C(=O)NCC=O                              86.4